Relaxed molecules: calculated positions (Å); atoms in no particular order

{"atoms": ["H", "H", "H", "H", "H", "C", "C", "C", "O", "N", "H", "C", "Br", "C", "H", "C", "C", "O", "H", "C", "C"],
 "positions": [[0.243, -0.851, 2.729], [2.054, -0.798, -0.345], [-0.911, -1.894, 0.82], [0.861, 0.78, 2.622], [-2.24, -1.52, -1.253], [2.607, -0.95, 0.569], [-0.022, 1.307, 0.171], [2.138, -0.693, 1.785], [-3.017, -0.219, -3.094], [-2.331, 0.708, -2.689], [2.768, -0.876, 2.646], [-1.614, -0.744, -0.841], [4.343, -1.622, 0.289], [-0.759, 1.523, -0.985], [-0.737, 2.467, -1.507], [0.759, -0.154, 2.064], [-0.07, 0.08, 0.834], [-2.255, 1.804, -3.223], [0.597, 2.102, 0.564], [-1.544, 0.489, -1.47], [-0.87, -0.939, 0.315]]}

Bonds of each atom but hydrogen, with their lengths:
C6: H2 1.079, C8 1.328, Br13 1.882
C7: C14 1.388, C17 1.395, H19 1.081
C8: C6 1.328, H11 1.082, C16 1.507
O9: N10 1.222
N10: O9 1.222, O18 1.222, C20 1.467
C12: H5 1.079, C20 1.386, C21 1.388
Br13: C6 1.882
C14: C7 1.388, H15 1.079, C20 1.386
C16: H1 1.093, H4 1.093, C8 1.507, C17 1.502
C17: C7 1.395, C16 1.502, C21 1.396
O18: N10 1.222
C20: N10 1.467, C12 1.386, C14 1.386
C21: H3 1.081, C12 1.388, C17 1.396

Double bonds: C6=C8, O9=N10
Aromatic bonds: C7:C14, C7:C17, C12:C20, C12:C21, C14:C20, C17:C21

SMILES: O=[N+]([O-])c1ccc(C/C=C/Br)cc1

Atoms in the order of the SMILES: O9, N10, O18, C20, C12, C21, C17, C16, C8, C6, Br13, C7, C14

---

{"atoms": ["H", "C", "H", "C", "C", "Br", "C", "H", "H", "C", "C", "O", "H", "F", "H", "C", "C"],
 "positions": [[0.574, 2.799, -2.433], [1.042, -1.69, 1.055], [-1.942, 0.544, 0.016], [0.188, 0.365, 0.11], [-1.114, -0.087, 0.304], [-0.9, 0.861, -2.984], [-0.264, -2.113, 1.227], [1.859, -2.329, 1.356], [-2.349, -1.703, 1.031], [0.47, 1.686, -0.497], [0.031, 2.077, -1.84], [-0.647, 2.571, -0.726], [1.351, 2.193, -0.116], [-0.485, -3.32, 1.771], [2.274, -0.084, 0.36], [1.259, -0.437, 0.497], [-1.348, -1.335, 0.868]]}

Bonds of each atom but hydrogen, with their lengths:
C2: C7 1.384, H8 1.080, C16 1.389
C4: C5 1.392, C10 1.481, C16 1.393
C5: H3 1.080, C4 1.392, C17 1.389
Br6: C11 1.912
C7: C2 1.384, F14 1.342, C17 1.382
C10: C4 1.481, C11 1.466, O12 1.443, H13 1.086
C11: H1 1.081, Br6 1.912, C10 1.466, O12 1.395
O12: C10 1.443, C11 1.395
F14: C7 1.342
C16: C2 1.389, C4 1.393, H15 1.083
C17: C5 1.389, C7 1.382, H9 1.079

Aromatic bonds: C2:C7, C2:C16, C4:C5, C4:C16, C5:C17, C7:C17

SMILES: Fc1ccc([C@@H]2O[C@@H]2Br)cc1

Atoms in the order of the SMILES: F14, C7, C2, C16, C4, C10, O12, C11, Br6, C5, C17